Computed bonds broken and formed (isolated molecules, 298.15 K, bond dissociation enthalpies in kcal/mol, from a machine-learned potential, ±0.5 kcal/mol):

COCCC(S)Br + OO → COCO + OCC(S)Br: ΔH -55.7 kcal/mol
  broken: C-C in COCCC(S)Br 86.3, O-O in OO 50.1
  formed: C-O in COCO 97.7, C-O in OCC(S)Br 94.4